# Computed proton affinities of CC(C)CS (isolated molecules, 298.15 K, ±1.7 kJ/mol)

ion formed: atom | proton affinity (kJ/mol)
- CC(C)C[SH2+]: S | 802.6